Conformers, computed (gas phase, atoms numbered as in the SMILES, hydrogens last, from a machine-learned potential, ±0.1 kcal/mol)

**Nc1ccc([C@H](O)/C=C\C2CC2)cc1**

| conformer | shape | relative energy (kcal/mol) |
| --- | --- | --- |
| 1 | H15-N1-C2-C3 157°; C4-C5-C6-O7 -176°; C5-C6-O7-H20 -171°; C5-C6-C8-C9 -115°; C8-C9-C10-C11 144° | 0.00 |
| 2 | H15-N1-C2-C3 27°; C4-C5-C6-O7 44°; C5-C6-O7-H20 49°; C5-C6-C8-C9 -101°; C8-C9-C10-C11 -150° | 0.34 |
| 3 | H15-N1-C2-C3 -27°; C4-C5-C6-O7 -138°; C5-C6-O7-H20 49°; C5-C6-C8-C9 -102°; C8-C9-C10-C11 -61° | 1.65 |
| 4 | H15-N1-C2-C3 28°; C4-C5-C6-O7 -169°; C5-C6-O7-H20 -173°; C5-C6-C8-C9 -114°; C8-C9-C10-C11 -69° | 2.08 |

**Nc1ccc([C@H](O)/C=C/CCO)cc1**

| conformer | shape | relative energy (kcal/mol) |
| --- | --- | --- |
| 1 | H15-N1-C2-C3 -26°; C4-C5-C6-O7 -116°; C5-C6-O7-H20 42°; C5-C6-C8-C9 117°; C8-C9-C10-C11 -108° | 0.00 |
| 2 | H15-N1-C2-C3 156°; C4-C5-C6-O7 -139°; C5-C6-O7-H20 56°; C5-C6-C8-C9 -11°; C8-C9-C10-C11 -107° | 0.17 |
| 3 | H15-N1-C2-C3 -27°; C4-C5-C6-O7 -139°; C5-C6-O7-H20 47°; C5-C6-C8-C9 -116°; C8-C9-C10-C11 107° | 0.35 |
| 4 | H15-N1-C2-C3 27°; C4-C5-C6-O7 59°; C5-C6-O7-H20 45°; C5-C6-C8-C9 118°; C8-C9-C10-C11 14° | 1.09 |
| 5 | H15-N1-C2-C3 28°; C4-C5-C6-O7 -157°; C5-C6-O7-H20 -170°; C5-C6-C8-C9 -124°; C8-C9-C10-C11 -121° | 1.55 |

**Nc1ccc([C@H](O)/C=C\CCl)cc1**

| conformer | shape | relative energy (kcal/mol) |
| --- | --- | --- |
| 1 | H14-N1-C2-C3 -156°; C4-C5-C6-O7 -146°; C5-C6-O7-H19 48°; C5-C6-C8-C9 -112°; C8-C9-C10-Cl11 97° | 0.00 |
| 2 | H14-N1-C2-C3 27°; C4-C5-C6-O7 -166°; C5-C6-O7-H19 -172°; C5-C6-C8-C9 -115°; C8-C9-C10-Cl11 103° | 0.27 |
| 3 | H14-N1-C2-C3 -156°; C4-C5-C6-O7 18°; C5-C6-O7-H19 -174°; C5-C6-C8-C9 -122°; C8-C9-C10-Cl11 -111° | 0.51 |
| 4 | H14-N1-C2-C3 156°; C4-C5-C6-O7 -150°; C5-C6-O7-H19 -179°; C5-C6-C8-C9 -134°; C8-C9-C10-Cl11 -80° | 0.56 |
| 5 | H14-N1-C2-C3 -157°; C4-C5-C6-O7 -134°; C5-C6-O7-H19 50°; C5-C6-C8-C9 -98°; C8-C9-C10-Cl11 -123° | 0.59 |

**Nc1ccc([C@H](O)/C=C/Cl)cc1**

| conformer | shape | relative energy (kcal/mol) |
| --- | --- | --- |
| 1 | H13-N1-C2-C3 -27°; C4-C5-C6-O7 -120°; C5-C6-O7-H18 44°; C5-C6-C8-C9 120° | 0.00 |
| 2 | H13-N1-C2-C3 26°; C4-C5-C6-O7 47°; C5-C6-O7-H18 53°; C5-C6-C8-C9 -11° | 0.56 |
| 3 | H13-N1-C2-C3 26°; C4-C5-C6-O7 26°; C5-C6-O7-H18 -172°; C5-C6-C8-C9 -122° | 0.86 |
| 4 | H13-N1-C2-C3 157°; C4-C5-C6-O7 -133°; C5-C6-O7-H18 45°; C5-C6-C8-C9 -117° | 1.00 |
| 5 | H13-N1-C2-C3 -26°; C4-C5-C6-O7 -27°; C5-C6-O7-H18 -55°; C5-C6-C8-C9 -122° | 1.58 |

**Nc1ccc([C@H](O)/C=C\Cl)cc1**

| conformer | shape | relative energy (kcal/mol) |
| --- | --- | --- |
| 1 | H13-N1-C2-C3 -27°; C4-C5-C6-O7 -139°; C5-C6-O7-H18 52°; C5-C6-C8-C9 -95° | 0.00 |
| 2 | H13-N1-C2-C3 156°; C4-C5-C6-O7 -157°; C5-C6-O7-H18 -178°; C5-C6-C8-C9 -116° | 0.34 |
| 3 | H13-N1-C2-C3 157°; C4-C5-C6-O7 -38°; C5-C6-O7-H18 -48°; C5-C6-C8-C9 -97° | 1.36 |

**Nc1ccc(/C=C/[C@H](O)[SiH3])cc1**

| conformer | shape | relative energy (kcal/mol) |
| --- | --- | --- |
| 1 | H13-N1-C2-C3 -27°; C4-C5-C6-C7 7°; C6-C7-C8-O9 16°; C7-C8-O9-H20 52° | 0.00 |
| 2 | H13-N1-C2-C3 -158°; C4-C5-C6-C7 9°; C6-C7-C8-O9 -127°; C7-C8-O9-H20 51° | 0.05 |
| 3 | H13-N1-C2-C3 28°; C4-C5-C6-C7 -15°; C6-C7-C8-O9 5°; C7-C8-O9-H20 -63° | 1.16 |
| 4 | H13-N1-C2-C3 -156°; C4-C5-C6-C7 175°; C6-C7-C8-O9 10°; C7-C8-O9-H20 180° | 1.43 |
| 5 | H13-N1-C2-C3 157°; C4-C5-C6-C7 5°; C6-C7-C8-O9 -136°; C7-C8-O9-H20 -173° | 1.65 |